# Geometry, calculated (isolated molecules, Å, at the energy minimum)

## COC(=O)/C=C\[C@H](O)Oc1ccccc1, C11H12O4

27
COC(=O)/C=C\[C@H](O)Oc1ccccc1
H -1.299 2.137 1.351
H 0.090 -0.769 -3.782
C -1.136 -0.010 1.407
C 0.263 -0.289 -2.830
H 3.914 -1.549 -1.838
C 3.794 -1.149 -2.841
O 2.155 0.328 -1.467
O -0.705 -0.222 0.122
O 2.403 -1.082 -3.183
C -1.894 1.326 3.250
H -2.373 0.272 5.057
C -1.698 -1.051 3.501
C -0.815 0.859 -0.790
H -1.006 -2.111 1.755
H -1.791 -1.945 4.103
C -0.780 0.206 -2.155
C -1.442 1.241 1.935
H 4.239 -1.808 -3.576
H -1.788 1.334 -0.655
C 1.673 -0.290 -2.393
O 0.126 1.847 -0.581
C -2.026 0.191 4.038
H -2.131 2.299 3.659
H 0.995 1.454 -0.772
H -1.751 0.095 -2.621
C -1.257 -1.155 2.191
H 4.238 -0.159 -2.888

Rotational constants (GHz): 1.443, 0.271, 0.257

## COC(=O)/C=C\[C@H](O)S(C)(=O)=O, C6H10O5S

22
COC(=O)/C=C\[C@H](O)S(C)(=O)=O
H 1.223 2.566 -0.314
C -0.405 1.385 -1.097
H 1.194 -3.380 1.820
H -0.265 -3.223 0.784
C 1.671 0.575 0.097
H -2.983 1.838 -1.182
O 0.833 -1.533 -0.913
H -2.266 2.173 -2.770
O -0.873 0.372 -1.574
C 0.220 -2.915 1.705
C 0.901 1.540 -0.420
C -2.340 2.512 -1.741
C 1.422 -0.905 0.170
H 2.363 -1.413 0.384
H -0.408 -3.124 2.568
H 0.116 -0.956 -1.245
O 1.223 -0.764 2.804
H -2.711 3.529 -1.694
O -1.038 2.555 -1.140
S 0.421 -1.162 1.680
H 2.569 0.896 0.608
O -0.866 -0.565 1.467

Rotational constants (GHz): 1.618, 0.493, 0.489

## COC(=O)/C=C/[C@H](O)SC, C6H10O3S

20
COC(=O)/C=C/[C@H](O)SC
O 1.787 -1.820 -0.745
C -0.080 -0.459 -0.510
H -3.101 0.702 -0.408
H 0.152 1.898 1.564
O -1.601 1.529 -1.576
O 0.461 -2.214 1.026
C -1.204 -0.089 0.103
H -0.326 3.599 1.737
H -1.521 -0.612 0.997
H 0.038 2.947 0.128
H 0.272 0.032 -1.404
C 2.616 -2.894 -0.294
C -0.388 2.719 1.101
H 2.046 -3.818 -0.247
C -2.063 1.042 -0.341
S -2.141 2.334 0.941
H 3.414 -2.971 -1.024
H -2.092 2.332 -1.767
H 3.016 -2.674 0.692
C 0.715 -1.582 0.030

Rotational constants (GHz): 2.512, 0.476, 0.457